Bonds broken and formed (computed, isolated molecules, 298.15 K, bond dissociation enthalpies in kJ/mol, machine-learned potential, ±2 kJ/mol)

CSCNC(=O)CBr + C (methane) → CSCN(C)C(=O)CBr + [H][H] (hydrogen)
Broken: N-H in CSCNC(=O)CBr 454.4, C-H in C (methane) 438.0
Formed: N-C in CSCN(C)C(=O)CBr 374.3, H-H in [H][H] (hydrogen) 435.4
ΔH = 892.4 - 809.7 = 82.7 kJ/mol